Conformers, calculated (gas phase, atoms numbered as in the SMILES, hydrogens last, ±0.004 eV):

OCc1nc(O)cc(-c2ccccc2)n1

conformer: shape, relative energy (eV)
1: H16-O1-C2-C3 -3°; O1-C2-C3-N4 180°; N4-C5-O6-H19 0°; C7-C8-C9-C10 154°; hydrogen bond O1-H···N15 2.01 Å, 0.000
2: H16-O1-C2-C3 3°; O1-C2-C3-N4 -2°; N4-C5-O6-H19 0°; C7-C8-C9-C10 -22°; hydrogen bond O1-H···N4 2.03 Å, 0.039
3: H16-O1-C2-C3 -3°; O1-C2-C3-N4 180°; N4-C5-O6-H19 180°; C7-C8-C9-C10 153°; hydrogen bond O1-H···N15 2.01 Å, 0.210
4: H16-O1-C2-C3 -4°; O1-C2-C3-N4 3°; N4-C5-O6-H19 180°; C7-C8-C9-C10 -156°; hydrogen bond O1-H···N4 2.02 Å, 0.212
5: H16-O1-C2-C3 175°; O1-C2-C3-N4 -80°; N4-C5-O6-H19 1°; C7-C8-C9-C10 -24°, 0.234

O=C(O)c1nc(C#COB(O)O)c[nH]1

1: O1-C2-O3-H15 180°; O1-C2-C4-N5 -180°; C8-O9-B10-O11 -179°; O9-B10-O11-H16 0°; O9-B10-O12-H17 1°; hydrogen bond O3-H···N5 2.18 Å, 0.000
2: O1-C2-O3-H15 180°; O1-C2-C4-N5 180°; C8-O9-B10-O11 180°; O9-B10-O11-H16 -180°; O9-B10-O12-H17 180°; hydrogen bond O3-H···N5 2.16 Å, 0.174
3: O1-C2-O3-H15 -180°; O1-C2-C4-N5 180°; C8-O9-B10-O11 1°; O9-B10-O11-H16 -179°; O9-B10-O12-H17 -179°; hydrogen bond O3-H···N5 2.17 Å, 0.178
4: O1-C2-O3-H15 -180°; O1-C2-C4-N5 -180°; C8-O9-B10-O11 -180°; O9-B10-O11-H16 -180°; O9-B10-O12-H17 180°; hydrogen bond O3-H···N5 2.17 Å, 0.178
5: O1-C2-O3-H15 0°; O1-C2-C4-N5 180°; C8-O9-B10-O11 -179°; O9-B10-O11-H16 -180°; O9-B10-O12-H17 -179°, 0.293

C#CCCNC(=O)CC(C)=O

1: C2-C3-C4-N5 -59°; C3-C4-N5-C6 -76°; C4-N5-C6-O7 -6°; N5-C6-C8-C9 -31°; C6-C8-C9-C10 -151°; hydrogen bond N5-H···O11 1.95 Å, 0.000
2: C2-C3-C4-N5 61°; C3-C4-N5-C6 77°; C4-N5-C6-O7 3°; N5-C6-C8-C9 -22°; C6-C8-C9-C10 -151°; hydrogen bond N5-H···O11 1.96 Å, 0.009
3: C2-C3-C4-N5 -180°; C3-C4-N5-C6 -77°; C4-N5-C6-O7 -3°; N5-C6-C8-C9 -32°; C6-C8-C9-C10 -151°; hydrogen bond N5-H···O11 1.96 Å, 0.025
4: C2-C3-C4-N5 179°; C3-C4-N5-C6 79°; C4-N5-C6-O7 -2°; N5-C6-C8-C9 -28°; C6-C8-C9-C10 -150°; hydrogen bond N5-H···O11 1.95 Å, 0.030

FC(F)(F)[C@H]1N[C@H](Oc2nnnc3nncnc23)CCO1

1: F1-C2-C5-N6 -65°; N6-C7-O8-C9 68°; C7-O8-C9-N10 0°, 0.000
2: F1-C2-C5-N6 -56°; N6-C7-O8-C9 157°; C7-O8-C9-N10 2°; C2 on C5 axial; O8 on C7 equatorial, 0.092
3: F1-C2-C5-N6 -53°; N6-C7-O8-C9 160°; C7-O8-C9-N10 1°, 0.110
4: F1-C2-C5-N6 -60°; N6-C7-O8-C9 -59°; C7-O8-C9-N10 4°; C2 on C5 axial; O8 on C7 equatorial; hydrogen bond N6-H···N10 2.14 Å, 0.151

FC(F)(F)[C@H]1N[C@@H](Oc2nnnc3nncnc23)CCO1

1: F1-C2-C5-N6 64°; N6-C7-O8-C9 -156°; C7-O8-C9-N10 -1°; C2 on C5 equatorial; O8 on C7 equatorial, 0.000
2: F1-C2-C5-N6 65°; N6-C7-O8-C9 -83°; C7-O8-C9-N10 -10°; C2 on C5 equatorial; O8 on C7 equatorial, 0.007
3: F1-C2-C5-N6 55°; N6-C7-O8-C9 -64°; C7-O8-C9-N10 -3°, 0.014
4: F1-C2-C5-N6 66°; N6-C7-O8-C9 59°; C7-O8-C9-N10 -2°; C2 on C5 equatorial; O8 on C7 equatorial; hydrogen bond N6-H···N10 2.20 Å, 0.061

CCc1onc(NC(=O)Nc2nonc2Cl)c1[C@H](O)c1nnc[nH]1

1: C1-C2-C3-O4 76°; N5-C6-N7-C8 -132°; C6-N7-C8-O9 -10°; N7-C8-N10-C11 -4°; C8-N10-C11-N12 2°; hydrogen bond N7-H···N12 1.97 Å; hydrogen bond O19-H···O9 1.94 Å; hydrogen bond N24-H···O9 1.98 Å, 0.000
2: C1-C2-C3-O4 90°; N5-C6-N7-C8 0°; C6-N7-C8-O9 177°; N7-C8-N10-C11 -176°; C8-N10-C11-N12 126°; hydrogen bond N7-H···O19 2.14 Å; hydrogen bond N10-H···N5 1.92 Å, 0.115
3: C1-C2-C3-O4 91°; N5-C6-N7-C8 1°; C6-N7-C8-O9 173°; N7-C8-N10-C11 -179°; C8-N10-C11-N12 7°; hydrogen bond N7-H···O19 2.13 Å; hydrogen bond N10-H···N5 1.89 Å, 0.132
4: C1-C2-C3-O4 87°; N5-C6-N7-C8 -145°; C6-N7-C8-O9 19°; N7-C8-N10-C11 29°; C8-N10-C11-N12 -44°; hydrogen bond N7-H···N12 2.02 Å, 0.145
5: C1-C2-C3-O4 88°; N5-C6-N7-C8 -8°; C6-N7-C8-O9 178°; N7-C8-N10-C11 -178°; C8-N10-C11-N12 4°; hydrogen bond N7-H···N21 2.06 Å; hydrogen bond N10-H···N5 1.88 Å, 0.211